**Enthalpies of isomers, calculated (gas phase, 298.15 K, machine-learned potential, ±1 kJ/mol)**

**C12H14F3NO**

| isomer | relative enthalpy (kJ/mol) |
| --- | --- |
| FC(F)(F)O[C@@H]1CC[C@H](c2ccncc2)CC1 | 0.0 |
| FC(F)(F)O[C@@H]1CC[C@@H](c2ccncc2)CC1 | 0.0 |

**C6H8F2N2O2**

| isomer | relative enthalpy (kJ/mol) |
| --- | --- |
| CC(=O)N[C@H]1NC(=O)[C@H]1C(F)F | 0.0 |
| CC(=O)N[C@H]1NC(=O)[C@@H]1C(F)F | 1.2 |